Reaction thermochemistry, calculated (isolated molecules, 298.15 K, ±0.02 eV)

reaction                                                 type                                           ΔH (eV)  ΔG (eV)  log10 K
CCCC=CCC(C)=O + C=CC=C → CCCC1CC=CCC1CC(C)=O             Diels-Alder reaction with 1,3-butadiene        -1.651   -0.984   16.6
CCCC=CCC(C)=O + O → CCCCC(O)CC(C)=O                      addition of water to the C=C bond              -0.540   -0.033   0.6
CCCC=CCCl + O → CCCC=CCO + Cl                            exchange of chlorine for hydroxyl              0.265    0.279    -4.7
CCCC=CCCl + Cl → CCCC(Cl)CCCl                            addition of hydrogen chloride to the C=C bond  -0.732   -0.249   4.2
CCCC=CCF + BrBr → CCCC(Br)C(Br)CF                        addition of bromine to the C=C bond            -1.197   -0.672   11.4
CCCC=CCF + ClCl → CC(Cl)CC=CCF + Cl                      chlorination of a saturated carbon             -1.376   -1.337   22.6
CCCC=CCN + C → CC=CCCC + CN                              exchange of groups with methane                0.178    0.096    -1.6
CCCC=CCN + O → CCCCC(O)CN                                addition of water to the C=C bond              -0.539   -0.023   0.4
CCCC=CF + O → CCCC(O)CF                                  addition of water to the C=C bond              -0.491   0.007    -0.1
CCCC=CF + BrBr → CCCC(Br)C(F)Br                          addition of bromine to the C=C bond            -1.182   -0.665   11.2
CCCC=CN + Br → CCCC(Br)CN                                addition of hydrogen bromide to the C=C bond   -0.623   -0.165   2.8
CCCC=CN + ClCl → CCC(Cl)C=CN + Cl                        chlorination of a saturated carbon             -1.393   -1.383   23.4
CCCC=CN[N+](=O)[O-] + Br → CCCC(Br)CN[N+](=O)[O-]        addition of hydrogen bromide to the C=C bond   -0.769   -0.284   4.8
CCCC=CN[N+](=O)[O-] + ClCl → O=[N+]([O-])NC=CCCCCl + Cl  chlorination of a saturated carbon             -1.248   -1.228   20.8
CCCC=CO[N+](=O)[O-] + ClCl → O=[N+]([O-])OC=CCCCCl + Cl  chlorination of a saturated carbon             -1.290   -1.236   20.9
CCCC=CO[N+](=O)[O-] + O → CCCCC(O)O[N+](=O)[O-]          addition of water to the C=C bond              -0.821   -0.324   5.5
CCCC=CSC + ClCl → CSC=CCC(C)Cl + Cl                      chlorination of a saturated carbon             -1.391   -1.361   23.0
CCCC=CSC + BrBr → CCCC(Br)C(Br)SC                        addition of bromine to the C=C bond            -1.140   -0.628   10.6
CCCC=C[N+](=O)[O-] + O → CCCC(O)C[N+](=O)[O-]            addition of water to the C=C bond              -0.525   -0.019   0.3
CCCC=C[N+](=O)[O-] + ClCl → CC(Cl)CC=C[N+](=O)[O-] + Cl  chlorination of a saturated carbon             -1.329   -1.290   21.8
CN(C)C=CCCCl + C=CC=C → CN(C)C1CC=CCC1CCCl               Diels-Alder reaction with 1,3-butadiene        -1.467   -0.780   13.2
CN(C)C=CCCCl + ClCl → CN(C)C=CCC(Cl)Cl + Cl              chlorination of a saturated carbon             -1.214   -1.177   19.9
CN(C)C=CCS + Br → CN(C)CC(Br)CS                          addition of hydrogen bromide to the C=C bond   -0.560   -0.069   1.2
CN(C)C=CCS + C=CC=C → CN(C)C1CC=CCC1CS                   Diels-Alder reaction with 1,3-butadiene        -1.450   -0.781   13.2